**Conformers, calculated (gas phase, atoms numbered as in the SMILES, hydrogens last, ±0.004 eV)**

**COCC/N=C(\CC(C)C)OC**

conformer,shape,ΔE (eV)
1,C1-O2-C3-C4 176°; O2-C3-C4-N5 -71°; C3-C4-N5-C6 97°; N5-C6-C7-C8 109°; C6-C7-C8-C9 175°,0.000
2,C1-O2-C3-C4 175°; O2-C3-C4-N5 -71°; C3-C4-N5-C6 102°; N5-C6-C7-C8 81°; C6-C7-C8-C9 60°,0.005
3,C1-O2-C3-C4 173°; O2-C3-C4-N5 -72°; C3-C4-N5-C6 99°; N5-C6-C7-C8 -139°; C6-C7-C8-C9 60°,0.008
4,C1-O2-C3-C4 179°; O2-C3-C4-N5 179°; C3-C4-N5-C6 -177°; N5-C6-C7-C8 110°; C6-C7-C8-C9 175°,0.029
5,C1-O2-C3-C4 175°; O2-C3-C4-N5 -72°; C3-C4-N5-C6 99°; N5-C6-C7-C8 99°; C6-C7-C8-C9 -63°,0.053

**C[C@@H](O[C@@H](O)[C@H]1Cc2cc(Cl)[nH]c2C[C@@H]1C(=O)CO)P(C)C**

conformer,shape,ΔE (eV)
1,C1-C2-O3-C4 -105°; C2-O3-C4-O5 61°; O3-C4-O5-H28 66°; O3-C4-C6-C7 62°; C14-C15-C16-O17 -63°; hydrogen bond O19-H···O17 2.04 Å,0.000
2,C1-C2-O3-C4 -128°; C2-O3-C4-O5 65°; O3-C4-O5-H28 58°; O3-C4-C6-C7 58°; C14-C15-C16-O17 -156°; hydrogen bond O19-H···O17 1.99 Å,0.018
3,C1-C2-O3-C4 -156°; C2-O3-C4-O5 73°; O3-C4-O5-H28 56°; O3-C4-C6-C7 64°; C14-C15-C16-O17 -154°; hydrogen bond O19-H···O17 1.99 Å,0.059
4,C1-C2-O3-C4 -66°; C2-O3-C4-O5 108°; O3-C4-O5-H28 -46°; O3-C4-C6-C7 65°; C14-C15-C16-O17 7°; hydrogen bond O19-H···O17 2.00 Å,0.113
5,C1-C2-O3-C4 -154°; C2-O3-C4-O5 83°; O3-C4-O5-H28 -67°; O3-C4-C6-C7 68°; C14-C15-C16-O17 -153°; hydrogen bond O19-H···O17 1.98 Å,0.156

**CC(C)c1ccc(C(C)(C)C)c([N+](=O)[O-])c1**

conformer,shape,ΔE (eV)
1,C1-C2-C4-C5 -118°; C6-C7-C8-C9 139°; C7-C12-N13-O14 -66°,0.000
2,C1-C2-C4-C5 -158°; C6-C7-C8-C9 -21°; C7-C12-N13-O14 -117°,0.013

**CSc1ccc(S(C)(=O)=O)nc1**

conformer,shape,ΔE (eV)
1,C1-S2-C3-C4 -1°; C5-C6-S7-C8 -134°,0.000
2,C1-S2-C3-C4 178°; C5-C6-S7-C8 133°,0.005
3,C1-S2-C3-C4 180°; C5-C6-S7-C8 -177°,0.042

**C1CC[C@@]23NCCC[C@@H]2SC[C@@H]3C1**

conformer,shape,ΔE (eV)
1,N5 on C4 axial; C9 on C4 equatorial; C11 on C12 equatorial; C3 on C4 axial; C12 on C4 equatorial; S10 on C9 axial,0.000
2,differs in other angles,0.211
3,differs in other angles,0.253
4,differs in other angles,0.258

**C1CC[C@@]23NCCC[C@@H]2SC[C@H]3C1**

conformer,shape,ΔE (eV)
1,differs in other angles,0.000
2,differs in other angles,0.099
3,differs in other angles,0.209
4,differs in other angles,0.223
5,differs in other angles,0.287